## Enthalpies of homolysis, computed (isolated molecules, 298.15 K, some bonds left out, machine-learned potential, ±2 kJ/mol)

### COC(=O)c1cncc(N(C)c2nnno2)c1C(C)(C)C

{"bond": "C-H", "radicals_formed": "COC(=O)c1[c]ncc(N(C)c2nnno2)c1C(C)(C)C + hydrogen atom ([H])", "enthalpy_of_homolysis_kj_per_mol": 454}
{"bond": "C-H", "radicals_formed": "COC(=O)c1cn[c]c(N(C)c2nnno2)c1C(C)(C)C + hydrogen atom ([H])", "enthalpy_of_homolysis_kj_per_mol": 452}
{"bond": "C-H", "radicals_formed": "[CH2]OC(=O)c1cncc(N(C)c2nnno2)c1C(C)(C)C + hydrogen atom ([H])", "enthalpy_of_homolysis_kj_per_mol": 417}
{"bond": "C-H", "radicals_formed": "[CH2]C(C)(C)c1c(C(=O)OC)cncc1N(C)c1nnno1 + hydrogen atom ([H])", "enthalpy_of_homolysis_kj_per_mol": 415}
{"bond": "C-O", "radicals_formed": "methoxy radical (C[O]) + CN(c1nnno1)c1cncc([C]=O)c1C(C)(C)C", "enthalpy_of_homolysis_kj_per_mol": 405}
{"bond": "C-C", "radicals_formed": "CO[C]=O + CN(c1nnno1)c1cnc[c]c1C(C)(C)C", "enthalpy_of_homolysis_kj_per_mol": 403}
{"bond": "C-H", "radicals_formed": "[CH2]N(c1nnno1)c1cncc(C(=O)OC)c1C(C)(C)C + hydrogen atom ([H])", "enthalpy_of_homolysis_kj_per_mol": 396}
{"bond": "C-C", "radicals_formed": "COC(=O)c1[c]c(N(C)c2nnno2)cnc1 + tert-butyl radical (C[C](C)C)", "enthalpy_of_homolysis_kj_per_mol": 374}
{"bond": "C-N", "radicals_formed": "COC(=O)c1cnc[c]c1C(C)(C)C + C[N]c1nnno1", "enthalpy_of_homolysis_kj_per_mol": 367}
{"bond": "C-O", "radicals_formed": "methyl radical ([CH3]) + CN(c1nnno1)c1cncc(C([O])=O)c1C(C)(C)C", "enthalpy_of_homolysis_kj_per_mol": 367}
{"bond": "C-N", "radicals_formed": "COC(=O)c1cncc([N]c2nnno2)c1C(C)(C)C + methyl radical ([CH3])", "enthalpy_of_homolysis_kj_per_mol": 306}
{"bond": "C-C", "radicals_formed": "COC(=O)c1cncc(N(C)c2nnno2)c1[C](C)C + methyl radical ([CH3])", "enthalpy_of_homolysis_kj_per_mol": 300}

### O=Cc1cc(Cl)nc(CO)n1

{"bond": "C-H", "radicals_formed": "O=Cc1[c]c(Cl)nc(CO)n1 + hydrogen atom ([H])", "enthalpy_of_homolysis_kj_per_mol": 495}
{"bond": "O-H", "radicals_formed": "[O]Cc1nc(Cl)cc(C=O)n1 + hydrogen atom ([H])", "enthalpy_of_homolysis_kj_per_mol": 456}
{"bond": "C-C", "radicals_formed": "O=Cc1cc(Cl)n[c]n1 + [CH2]O", "enthalpy_of_homolysis_kj_per_mol": 422}
{"bond": "C-H", "radicals_formed": "O=[C]c1cc(Cl)nc(CO)n1 + hydrogen atom ([H])", "enthalpy_of_homolysis_kj_per_mol": 393}
{"bond": "C-Cl", "radicals_formed": "O=Cc1c[c]nc(CO)n1 + chlorine atom ([Cl])", "enthalpy_of_homolysis_kj_per_mol": 386}
{"bond": "C-C", "radicals_formed": "formyl radical ([CH]=O) + OCc1n[c]cc(Cl)n1", "enthalpy_of_homolysis_kj_per_mol": 385}
{"bond": "C-O", "radicals_formed": "[CH2]c1nc(Cl)cc(C=O)n1 + hydroxyl radical ([OH])", "enthalpy_of_homolysis_kj_per_mol": 354}
{"bond": "C-H", "radicals_formed": "O=Cc1cc(Cl)nc([CH]O)n1 + hydrogen atom ([H])", "enthalpy_of_homolysis_kj_per_mol": 329}

### OB(O)c1conn1

{"bond": "B-O", "radicals_formed": "hydroxyl radical ([OH]) + O[B]c1conn1", "enthalpy_of_homolysis_kj_per_mol": 634}
{"bond": "C-B", "radicals_formed": "O[B]O + [c]1conn1", "enthalpy_of_homolysis_kj_per_mol": 552}
{"bond": "O-H", "radicals_formed": "[O]B(O)c1conn1 + hydrogen atom ([H])", "enthalpy_of_homolysis_kj_per_mol": 497}